Bonds broken and formed (computed, gas phase, 298.15 K, bond dissociation enthalpies in kcal/mol, ±0.5 kcal/mol)

CC#CNC(=S)NC#N + C (methane) → CC (ethane) + C#CNC(=S)NC#N; broken C-C in CC#CNC(=S)NC#N 114.9, C-H in C (methane) 104.7; formed C-C in CC (ethane) 90.0, C-H in C#CNC(=S)NC#N 121.8; ΔH 219.6 - 211.8 = 7.8 kcal/mol

COC=CB(O)O + N (ammonia) → CN (methylamine) + OC=CB(O)O; broken C-O in COC=CB(O)O 61.4, N-H in N (ammonia) 107.2; formed C-N in CN (methylamine) 84.2, O-H in OC=CB(O)O 86.4; ΔH 168.6 - 170.6 = -2.0 kcal/mol

O=NOCC(O)CF + S (hydrogen sulfide) → FCS + O=NOCCO; broken C-C in O=NOCC(O)CF 88.1, S-H in S (hydrogen sulfide) 90.9; formed C-S in FCS 75.8, C-H in O=NOCCO 95.3; ΔH 179.0 - 171.1 = 7.9 kcal/mol

C#CCC(=O)C[N+](=O)[O-] + OO (hydrogen peroxide) → C#CC(O)C(=O)C[N+](=O)[O-] + O (water); broken C-H in C#CCC(=O)C[N+](=O)[O-] 84.2, O-O in OO (hydrogen peroxide) 50.1; formed C-O in C#CC(O)C(=O)C[N+](=O)[O-] 76.3, H-O in O (water) 118.6; ΔH 134.3 - 194.9 = -60.6 kcal/mol

CC(=O)OCN(C)C + Br (hydrogen bromide) → CBr (bromomethane) + CNCOC(C)=O; broken C-N in CC(=O)OCN(C)C 81.2, Br-H in Br (hydrogen bromide) 87.2; formed C-Br in CBr (bromomethane) 70.2, N-H in CNCOC(C)=O 98.8; ΔH 168.4 - 169.0 = -0.6 kcal/mol

[N-]=[N+]=NC=CCO + BrBr (bromine) → OCBr + [N-]=[N+]=NC=CBr; broken C-C in [N-]=[N+]=NC=CCO 99.2, Br-Br in BrBr (bromine) 46.0; formed C-Br in OCBr 68.7, C-Br in [N-]=[N+]=NC=CBr 80.5; ΔH 145.2 - 149.2 = -4.0 kcal/mol